Enthalpies of homolysis, computed (gas phase, 298.15 K, some bonds left out, ±0.019 eV)

CSCCC(=O)O:

bond  radicals formed                       enthalpy of homolysis (eV)
C-S   C[S] + [CH2]CC(=O)O                   3.138
C-S   methyl radical ([CH3]) + O=C(O)CC[S]  3.179
C-C   [CH2]SC + [CH2]C(=O)O                 3.377
C-C   [CH2]CSC + O=[C]O                     3.972
C-H   CSC[CH]C(=O)O + hydrogen atom ([H])   3.995
C-H   CS[CH]CC(=O)O + hydrogen atom ([H])   4.026
C-H   [CH2]SCCC(=O)O + hydrogen atom ([H])  4.050
C-O   CSCC[C]=O + hydroxyl radical ([OH])   4.734
O-H   CSCCC([O])=O + hydrogen atom ([H])    4.774

CSCCC(=O)OO:

bond  radicals formed                         enthalpy of homolysis (eV)
O-O   CSCCC([O])=O + hydroxyl radical ([OH])  2.011
C-S   C[S] + [CH2]CC(=O)OO                    3.155
C-S   methyl radical ([CH3]) + O=C(CC[S])OO   3.194
C-C   [CH2]SC + [CH2]C(=O)OO                  3.383
C-O   CSCC[C]=O + [O]O                        3.570
C-H   CSC[CH]C(=O)OO + hydrogen atom ([H])    4.001
C-H   CS[CH]CC(=O)OO + hydrogen atom ([H])    4.042
C-H   [CH2]SCCC(=O)OO + hydrogen atom ([H])   4.069
O-H   CSCCC(=O)O[O] + hydrogen atom ([H])     4.231

CSCCC(C)=O:

bond  radicals formed                       enthalpy of homolysis (eV)
C-S   C[S] + [CH2]CC(C)=O                   3.148
C-S   methyl radical ([CH3]) + CC(=O)CC[S]  3.173
C-C   [CH2]SC + [CH2]C(C)=O                 3.304
C-C   [CH2]CSC + acetyl radical (C[C]=O)    3.582
C-C   CSCC[C]=O + methyl radical ([CH3])    3.668
C-H   CSC[CH]C(C)=O + hydrogen atom ([H])   3.905
C-H   CS[CH]CC(C)=O + hydrogen atom ([H])   4.006
C-H   [CH2]SCCC(C)=O + hydrogen atom ([H])  4.046
C-H   [CH2]C(=O)CCSC + hydrogen atom ([H])  4.181

CSCCC(N)=O:

bond  radicals formed                       enthalpy of homolysis (eV)
C-S   C[S] + [CH2]CC(N)=O                   3.166
C-S   methyl radical ([CH3]) + NC(=O)CC[S]  3.184
C-C   [CH2]SC + [CH2]C(N)=O                 3.413
C-C   [CH2]CSC + N[C]=O                     3.749
C-H   CS[CH]CC(N)=O + hydrogen atom ([H])   3.988
C-H   CSC[CH]C(N)=O + hydrogen atom ([H])   4.009
C-H   [CH2]SCCC(N)=O + hydrogen atom ([H])  4.048
C-N   CSCC[C]=O + amino radical ([NH2])     4.283
N-H   CSCCC([NH])=O + hydrogen atom ([H])   4.882

CSCCCC#N:

bond  radicals formed                     enthalpy of homolysis (eV)
C-S   C[S] + [CH2]CCC#N                   3.182
C-S   methyl radical ([CH3]) + N#CCCC[S]  3.186
C-C   [CH2]CSC + [CH2]C#N                 3.591
C-C   [CH2]SC + [CH2]CC#N                 3.617
C-H   CS[CH]CCC#N + hydrogen atom ([H])   4.020
C-H   [CH2]SCCCC#N + hydrogen atom ([H])  4.049
C-H   CSCC[CH]C#N + hydrogen atom ([H])   4.068
C-H   CSC[CH]CC#N + hydrogen atom ([H])   4.304
C-C   [CH2]CCSC + [C]#N                   5.274

CSCCCCl:

bond  radicals formed                    enthalpy of homolysis (eV)
C-S   methyl radical ([CH3]) + [S]CCCCl  3.176
C-S   C[S] + [CH2]CCCl                   3.185
C-C   [CH2]SC + [CH2]CCl                 3.551
C-Cl  [CH2]CCSC + chlorine atom ([Cl])   3.705
C-C   [CH2]CSC + [CH2]Cl                 3.822
C-H   CS[CH]CCCl + hydrogen atom ([H])   4.023
C-H   [CH2]SCCCCl + hydrogen atom ([H])  4.044
C-H   CSC[CH]CCl + hydrogen atom ([H])   4.236
C-H   CSCC[CH]Cl + hydrogen atom ([H])   4.249

CSCCCc1ccccc1:

bond  radicals formed                            enthalpy of homolysis (eV)
C-S   methyl radical ([CH3]) + [S]CCCc1ccccc1    3.174
C-S   C[S] + [CH2]CCc1ccccc1                     3.192
C-C   [CH2]CSC + benzyl radical ([CH2]c1ccccc1)  3.346
C-C   [CH2]SC + [CH2]Cc1ccccc1                   3.593
C-H   CSCC[CH]c1ccccc1 + hydrogen atom ([H])     3.839
C-H   CS[CH]CCc1ccccc1 + hydrogen atom ([H])     4.028
C-H   [CH2]SCCCc1ccccc1 + hydrogen atom ([H])    4.041
C-H   CSC[CH]Cc1ccccc1 + hydrogen atom ([H])     4.243
C-C   [CH2]CCSC + phenyl radical ([c]1ccccc1)    4.488
C-H   CSCCCc1[c]cccc1 + hydrogen atom ([H])      4.870
C-H   CSCCCc1c[c]ccc1 + hydrogen atom ([H])      4.874
C-H   CSCCCc1cc[c]cc1 + hydrogen atom ([H])      4.893

CSCCCl:

bond  radicals formed                   enthalpy of homolysis (eV)
C-S   C[S] + [CH2]CCl                   3.144
C-S   methyl radical ([CH3]) + [S]CCCl  3.192
C-C   [CH2]SC + [CH2]Cl                 3.506
C-Cl  [CH2]CSC + chlorine atom ([Cl])   3.638
C-H   CS[CH]CCl + hydrogen atom ([H])   3.965
C-H   [CH2]SCCCl + hydrogen atom ([H])  4.061
C-H   CSC[CH]Cl + hydrogen atom ([H])   4.196